A relaxed molecule, computed positions (Å). Atoms in the order of the SMILES, hydrogens last

atom x y z
O1 -2.257 -2.900 2.360
C2 -1.483 -2.997 1.441
C3 -1.218 -1.889 0.440
C4 -1.951 -0.592 0.749
C5 -0.956 0.194 1.619
C6 0.416 -0.096 1.012
C7 0.812 0.759 -0.182
C8 -0.003 1.763 -0.697
C9 0.401 2.525 -1.791
C10 1.629 2.261 -2.363
F11 2.026 2.991 -3.417
C12 2.466 1.268 -1.882
C13 2.047 0.520 -0.792
C14 0.274 -1.544 0.536
O15 1.172 -2.312 0.302
H16 -0.892 -3.913 1.280
H17 -1.401 -2.306 -0.552
H18 -2.889 -0.776 1.267
H19 -2.161 -0.057 -0.176
H20 -0.984 -0.207 2.633
H21 -1.184 1.255 1.684
H22 1.220 -0.058 1.746
H23 -0.964 1.973 -0.252
H24 -0.222 3.309 -2.195
H25 3.419 1.093 -2.357
H26 2.682 -0.267 -0.409

Bonds of each atom but hydrogen, with their lengths:
O1: C2 1.205
C2: O1 1.205, C3 1.517, H16 1.102
C3: C2 1.517, C4 1.522, C14 1.534, H17 1.092
C4: C3 1.522, C5 1.538, H18 1.087, H19 1.089
C5: C4 1.538, C6 1.528, H20 1.091, H21 1.087
C6: C5 1.528, C7 1.521, C14 1.531, H22 1.089
C7: C6 1.521, C8 1.392, C13 1.398
C8: C7 1.392, C9 1.393, H23 1.080
C9: C8 1.393, C10 1.380, H24 1.080
C10: C9 1.380, F11 1.342, C12 1.385
F11: C10 1.342
C12: C10 1.385, C13 1.387, H25 1.079
C13: C7 1.398, C12 1.387, H26 1.081
C14: C3 1.534, C6 1.531, O15 1.205
O15: C14 1.205

Double bonds: O1=C2, C14=O15
Aromatic bonds: C7:C8, C7:C13, C8:C9, C9:C10, C10:C12, C12:C13

SMILES: O=C[C@H]1CC[C@H](c2ccc(F)cc2)C1=O